Reaction enthalpies from bond strengths (computed, gas phase, 298.15 K, bond dissociation enthalpies in kJ/mol, machine-learned potential, ±2 kJ/mol):

CC(=O)Nc1ncccn1 + O -> Oc1ncccn1 + CC(N)=O; broken C-N in CC(=O)Nc1ncccn1 471, O-H in O 496; formed C-O in Oc1ncccn1 494, N-H in CC(N)=O 467; ΔH 967 - 961 = 6 kJ/mol

Sc1ccnc(Cc2ccccc2)n1 + ClCl -> Sc1ccnc(Cl)n1 + ClCc1ccccc1; broken C-C in Sc1ccnc(Cc2ccccc2)n1 377, Cl-Cl in ClCl 242; formed C-Cl in Sc1ccnc(Cl)n1 391, C-Cl in ClCc1ccccc1 300; ΔH 619 - 691 = -72 kJ/mol

CC#CC=COC + BrBr -> COC=CBr + CC#CBr; broken C-C in CC#CC=COC 581, Br-Br in BrBr 192; formed C-Br in COC=CBr 332, C-Br in CC#CBr 400; ΔH 773 - 732 = 41 kJ/mol

C=Cc1cccc(CC(N)=O)c1 + OO -> NC(=O)CO + C=Cc1cccc(O)c1; broken C-C in C=Cc1cccc(CC(N)=O)c1 419, O-O in OO 210; formed C-O in NC(=O)CO 386, C-O in C=Cc1cccc(O)c1 466; ΔH 629 - 852 = -223 kJ/mol